**Conformers of N#Cn1nc(Cl)nc1/C(=C/CCO)[C@@H](N)c1cc(N)c[nH]1, calculated (isolated molecules, atoms numbered as in the SMILES, hydrogens last, machine-learned potential, ±0.4 kJ/mol)**

conformer: shape | ΔE (kJ/mol)
1: N7-C8-C9-C10 -137°; C9-C10-C11-C12 106°; C10-C11-C12-O13 175°; C11-C12-O13-H27 -180°; C8-C9-C14-N15 -65°; hydrogen bond N15-H···N7 2.27 Å | 0.00
2: N7-C8-C9-C10 138°; C9-C10-C11-C12 -133°; C10-C11-C12-O13 -63°; C11-C12-O13-H27 161°; C8-C9-C14-N15 -39°; hydrogen bond N21-H···N7 2.17 Å | 2.42
3: N7-C8-C9-C10 49°; C9-C10-C11-C12 89°; C10-C11-C12-O13 -76°; C11-C12-O13-H27 56°; C8-C9-C14-N15 90°; hydrogen bond O13-H···N15 1.95 Å; hydrogen bond N21-H···O13 2.00 Å | 2.97
4: N7-C8-C9-C10 135°; C9-C10-C11-C12 -97°; C10-C11-C12-O13 69°; C11-C12-O13-H27 -171°; C8-C9-C14-N15 -178°; hydrogen bond N15-H···O13 2.18 Å | 10.23
5: N7-C8-C9-C10 66°; C9-C10-C11-C12 90°; C10-C11-C12-O13 -69°; C11-C12-O13-H27 -56°; C8-C9-C14-N15 86°; hydrogen bond N15-H···O13 2.15 Å | 12.06